Effects of one substituent (calculated, isolated molecules, 298.15 K, ±0.5 kcal/mol)

**Bond dissociation enthalpy**

substituent: molecule; product; bond dissociation enthalpy (kcal/mol)
dimethylamino: CN(C)c1c[nH]c2cc(CN)ccc12; CN(C)c1[c][nH]c2cc(CN)ccc12 + [H]; 109.6
acetyl: CC(=O)c1c[nH]c2cc(CN)ccc12; CC(=O)c1[c][nH]c2cc(CN)ccc12 + [H]; 118.6
H: NCc1ccc2cc[nH]c2c1; NCc1ccc2c[c][nH]c2c1 + [H]; 119.0
hydroxymethyl: NCc1ccc2c(CO)c[nH]c2c1; NCc1ccc2c(CO)[c][nH]c2c1 + [H]; 119.1
methoxycarbonyl: COC(=O)c1c[nH]c2cc(CN)ccc12; COC(=O)c1[c][nH]c2cc(CN)ccc12 + [H]; 120.1

substituent: molecule; product; bond dissociation enthalpy (kcal/mol)
methyl: C#Cc1ncccc1C; C#Cc1ncc[c]c1C + [H]; 112.2
H: C#Cc1ccccn1; C#Cc1c[c]ccn1 + [H]; 112.3
acetamido: C#Cc1ncccc1NC(C)=O; C#Cc1ncc[c]c1NC(C)=O + [H]; 113.1
carboxy: C#Cc1ncccc1C(=O)O; C#Cc1ncc[c]c1C(=O)O + [H]; 113.2
hydroxy: C#Cc1ncccc1O; C#Cc1ncc[c]c1O + [H]; 114.6

**Deprotonation enthalpy**

substituent: molecule; product; deprotonation enthalpy (kcal/mol)
nitro: CSCC(C)[N+](=O)[O-]; CSC[C-](C)[N+](=O)[O-]; 348.3
formyl: CSCC(C)C=O; CSC[C-](C)C=O; 353.8
acetyl: CSCC(C)C(C)=O; CSC[C-](C)C(C)=O; 359.5
methylsulfonyl: CSCC(C)S(C)(=O)=O; CSC[C-](C)S(C)(=O)=O; 361.3
cyano: CSCC(C)C#N; CSC[C-](C)C#N; 364.2